Proton affinities of CCC1CCNCC1 (calculated, isolated molecules, 298.15 K, from a machine-learned potential, ±1.9 kJ/mol)

| ion formed | atom | proton affinity (kJ/mol) |
| --- | --- | --- |
| CCC1CC[NH2+]CC1 | N | 958.0 |